## Computed acidities of OCCc1ccccc1 (isolated molecules, 298.15 K, from a machine-learned potential, ±2 kJ/mol)

ion formed: atom, deprotonation enthalpy (kJ/mol)
[O-]CCc1ccccc1: O, 1557